# Calculated bond strengths of CC(=O)OC(Cc1ccccc1)B(O)O (gas phase, 298.15 K, machine-learned potential, ±3 kJ/mol)

bond: radicals formed; bond dissociation enthalpy (kJ/mol)
C-C: CC(=O)O[CH]B(O)O + [CH2]c1ccccc1; 295
C-O: CC([O])=O + OB(O)[CH]Cc1ccccc1; 354
C-H: CC(=O)OC([CH]c1ccccc1)B(O)O + [H]; 374
C-H: CC(=O)O[C](Cc1ccccc1)B(O)O + [H]; 381
C-C: [CH3] + O=[C]OC(Cc1ccccc1)B(O)O; 394
C-O: C[C]=O + [O]C(Cc1ccccc1)B(O)O; 406
C-H: [CH2]C(=O)OC(Cc1ccccc1)B(O)O + [H]; 413
C-B: CC(=O)O[CH]Cc1ccccc1 + O[B]O; 426
C-C: [CH2]C(OC(C)=O)B(O)O + [c]1ccccc1; 437
C-H: CC(=O)OC(Cc1[c]cccc1)B(O)O + [H]; 470
C-H: CC(=O)OC(Cc1c[c]ccc1)B(O)O + [H]; 471
C-H: CC(=O)OC(Cc1cc[c]cc1)B(O)O + [H]; 472
O-H: CC(=O)OC(Cc1ccccc1)B([O])O + [H]; 483
B-O: CC(=O)OC([B]O)Cc1ccccc1 + [OH]; 631